# Computed conformers of SC1=C[C@H](S)C1 (gas phase, atoms numbered as in the SMILES, hydrogens last, ±0.4 kJ/mol)

conformer	shape	energy above the lowest (kJ/mol)
1	H7-S1-C2-C3 -2°; C3-C4-S5-H10 -46°	0.00
2	H7-S1-C2-C3 -1°; C3-C4-S5-H10 179°	2.58
3	H7-S1-C2-C3 171°; C3-C4-S5-H10 177°	2.78